# Reaction thermochemistry (calculated, isolated molecules, 298.15 K, machine-learned potential, ±0.03 eV)

reaction: heat of reaction (eV), Gibbs energy of reaction (eV), log10 K
- C=CC1CCC(N)C1 + C=CC=C (1,3-butadiene) → NC1CCC(C2CC=CCC2)C1: -1.707, -1.046, 17.7
- C=CC1CCC(N)C1 + C (methane) → C=C (ethylene) + CC1CCC(N)C1: 0.237, 0.200, -3.4